Calculated conformers (isolated molecules, atoms numbered as in the SMILES, hydrogens last, from a machine-learned potential, ±0.4 kJ/mol):

COCC/C(=N/CCCO)OC:

| conformer | shape | relative energy (kJ/mol) |
| --- | --- | --- |
| 1 | C1-O2-C3-C4 -176°; O2-C3-C4-C5 -176°; C3-C4-C5-N6 -94°; C5-N6-C7-C8 -92°; N6-C7-C8-C9 -61°; hydrogen bond O10-H···N6 1.99 Å | 0.00 |
| 2 | C1-O2-C3-C4 177°; O2-C3-C4-C5 173°; C3-C4-C5-N6 95°; C5-N6-C7-C8 -99°; N6-C7-C8-C9 -62°; hydrogen bond O10-H···N6 2.00 Å | 3.33 |
| 3 | C1-O2-C3-C4 -74°; O2-C3-C4-C5 -176°; C3-C4-C5-N6 -94°; C5-N6-C7-C8 -96°; N6-C7-C8-C9 -62°; hydrogen bond O10-H···N6 1.97 Å | 3.89 |
| 4 | C1-O2-C3-C4 179°; O2-C3-C4-C5 -179°; C3-C4-C5-N6 -1°; C5-N6-C7-C8 179°; N6-C7-C8-C9 -65° | 5.58 |
| 5 | C1-O2-C3-C4 -179°; O2-C3-C4-C5 180°; C3-C4-C5-N6 0°; C5-N6-C7-C8 -180°; N6-C7-C8-C9 64° | 7.72 |

C#C[C@H](O)CC(F)F:

| conformer | shape | relative energy (kJ/mol) |
| --- | --- | --- |
| 1 | C2-C3-O4-H11 51°; C2-C3-C5-C6 -177°; C3-C5-C6-F7 180° | 0.00 |
| 2 | C2-C3-O4-H11 -69°; C2-C3-C5-C6 53°; C3-C5-C6-F7 59° | 2.87 |
| 3 | C2-C3-O4-H11 52°; C2-C3-C5-C6 -61°; C3-C5-C6-F7 -179° | 3.20 |
| 4 | C2-C3-O4-H11 43°; C2-C3-C5-C6 65°; C3-C5-C6-F7 169° | 7.51 |
| 5 | C2-C3-O4-H11 -180°; C2-C3-C5-C6 -166°; C3-C5-C6-F7 -56° | 8.49 |

14
C#C[C@H](O)CC(F)F conformer 1, 0.00 kJ/mol
C -0.9270 -2.6311 -1.0960
C -0.4236 -1.5644 -0.8493
C 0.2069 -0.2707 -0.5667
O 1.5959 -0.4103 -0.2932
C -0.4092 0.3865 0.6573
C 0.1913 1.7423 0.9120
F -0.3896 2.2956 2.0091
F -0.0749 2.5693 -0.1386
H -1.3740 -3.5701 -1.3102
H 0.0600 0.3817 -1.4317
H 1.9932 -0.9226 -1.0005
H -1.4823 0.5072 0.5180
H -0.2341 -0.2435 1.5279
H 1.2675 1.7301 1.0618

14
C#C[C@H](O)CC(F)F conformer 2, 2.87 kJ/mol
C -1.6294 0.3392 1.9643
C -0.7663 0.6688 1.1903
C 0.2901 1.0362 0.2320
O -0.2097 1.8056 -0.8419
C 1.0620 -0.1992 -0.2415
C 0.1790 -1.2950 -0.7710
F -0.5649 -0.8348 -1.8266
F 0.9398 -2.3129 -1.2438
H -2.3937 0.0707 2.6512
H 0.9949 1.6910 0.7425
H -0.7705 1.2383 -1.3781
H 1.7526 0.1018 -1.0280
H 1.6338 -0.6127 0.5891
H -0.5177 -1.6970 -0.0386

14
C#C[C@H](O)CC(F)F conformer 3, 3.20 kJ/mol
C -0.8936 1.5358 1.8318
C -0.3741 1.1801 0.8038
C 0.2617 0.7491 -0.4489
O -0.1748 1.5264 -1.5527
C -0.0879 -0.6912 -0.7926
C 0.3769 -1.6667 0.2511
F 0.0468 -2.9285 -0.1269
F 1.7353 -1.6242 0.3560
H -1.3511 1.8517 2.7365
H 1.3448 0.8333 -0.3292
H -0.0652 2.4533 -1.3302
H 0.3838 -0.9487 -1.7396
H -1.1675 -0.7798 -0.9025
H -0.0352 -1.4906 1.2433

14
C#C[C@H](O)CC(F)F conformer 4, 7.51 kJ/mol
C 1.5396 -1.5748 -1.4339
C 0.7221 -0.7347 -1.1570
C -0.2581 0.3222 -0.8841
O 0.3661 1.5966 -0.7765
C -1.0510 0.1191 0.3999
C -0.2138 0.1829 1.6503
F -1.0410 0.2256 2.7318
F 0.5434 -0.9370 1.7805
H 2.2589 -2.3241 -1.6528
H -0.9722 0.3285 -1.7125
H 1.0186 1.6710 -1.4761
H -1.5701 -0.8377 0.3776
H -1.7892 0.9174 0.4613
H 0.4466 1.0450 1.6915

CP(C)C[C@H](c1nnn[nH]1)c1ccnc(O)c1/C(=N\O)NO:

| conformer | shape | relative energy (kJ/mol) |
| --- | --- | --- |
| 1 | C1-P2-C4-C5 177°; P2-C4-C5-C6 52°; C4-C5-C6-N7 -108°; C4-C5-C11-C12 25°; N14-C15-O16-H35 1°; hydrogen bond O22-H···N7 2.11 Å | 0.00 |
| 2 | C1-P2-C4-C5 90°; P2-C4-C5-C6 -165°; C4-C5-C6-N7 -80°; C4-C5-C11-C12 -138°; N14-C15-O16-H35 -1°; hydrogen bond N21-H···N7 1.97 Å; hydrogen bond O22-H···N19 1.95 Å | 9.26 |

C#Cc1c([N+](=O)[O-])coc1Oc1ccncc1NC(C)=O:

| conformer | shape | relative energy (kJ/mol) |
| --- | --- | --- |
| 1 | C3-C4-N5-O6 1°; O9-C10-O11-C12 -77°; C10-O11-C12-C13 -11°; C16-C17-N18-C19 -2°; C17-N18-C19-C20 -179° | 0.00 |
| 2 | C3-C4-N5-O6 0°; O9-C10-O11-C12 100°; C10-O11-C12-C13 -6°; C16-C17-N18-C19 -3°; C17-N18-C19-C20 179° | 0.10 |
| 3 | C3-C4-N5-O6 -179°; O9-C10-O11-C12 112°; C10-O11-C12-C13 -25°; C16-C17-N18-C19 0°; C17-N18-C19-C20 -180° | 0.12 |
| 4 | C3-C4-N5-O6 1°; O9-C10-O11-C12 122°; C10-O11-C12-C13 -42°; C16-C17-N18-C19 4°; C17-N18-C19-C20 175° | 0.70 |
| 5 | C3-C4-N5-O6 179°; O9-C10-O11-C12 -123°; C10-O11-C12-C13 51°; C16-C17-N18-C19 -10°; C17-N18-C19-C20 -177° | 1.36 |

CC#C[C@H](N)CC=O:

| conformer | shape | relative energy (kJ/mol) |
| --- | --- | --- |
| 1 | C3-C4-N5-H13 164°; C3-C4-C6-C7 -174°; C4-C6-C7-O8 3° | 0.00 |
| 2 | C3-C4-N5-H13 61°; C3-C4-C6-C7 65°; C4-C6-C7-O8 8°; hydrogen bond N5-H···O8 2.28 Å | 2.33 |
| 3 | C3-C4-N5-H13 -59°; C3-C4-C6-C7 -178°; C4-C6-C7-O8 -143° | 3.50 |
| 4 | C3-C4-N5-H13 60°; C3-C4-C6-C7 -70°; C4-C6-C7-O8 -11° | 5.38 |
| 5 | C3-C4-N5-H13 -53°; C3-C4-C6-C7 -170°; C4-C6-C7-O8 128° | 6.94 |

17
CC#C[C@H](N)CC=O conformer 1, 0.00 kJ/mol
C -3.1825 -0.9438 -1.0433
C -1.9014 -0.5728 -0.4500
C -0.8433 -0.2650 0.0404
C 0.4420 0.1116 0.6334
N 0.3828 1.4934 1.1195
C 1.5527 0.0017 -0.4053
C 2.9196 0.2364 0.1671
O 3.1439 0.4422 1.3370
H -3.3309 -2.0208 -0.9965
H -4.0033 -0.4649 -0.5133
H -3.2273 -0.6380 -2.0866
H 0.6653 -0.5996 1.4366
H 1.1608 1.6451 1.7492
H -0.4689 1.6308 1.6469
H 1.3841 0.7276 -1.2044
H 1.5552 -0.9871 -0.8723
H 3.7512 0.2034 -0.5583

17
CC#C[C@H](N)CC=O conformer 2, 2.33 kJ/mol
C -1.2144 2.4555 1.6213
C -0.8026 1.4511 0.6455
C -0.4640 0.6131 -0.1544
C -0.0774 -0.4132 -1.1390
N -0.9253 -1.6050 -1.1448
C 1.3807 -0.8258 -0.9606
C 1.6964 -1.5108 0.3389
O 0.8793 -1.8624 1.1553
H -0.9105 3.4506 1.3022
H -2.2960 2.4536 1.7417
H -0.7644 2.2565 2.5921
H -0.1566 0.0377 -2.1297
H -1.8743 -1.3372 -1.3692
H -0.9415 -1.9883 -0.2075
H 2.0406 0.0406 -1.0467
H 1.6589 -1.5180 -1.7606
H 2.7709 -1.6982 0.5156

17
CC#C[C@H](N)CC=O conformer 3, 3.50 kJ/mol
C -0.7325 -2.5831 2.1678
C -0.5920 -1.5052 1.1934
C -0.4844 -0.6137 0.3866
C -0.3236 0.4494 -0.6164
N 0.0860 -0.0194 -1.9405
C 0.6928 1.4881 -0.1524
C 0.8111 2.6067 -1.1536
O 1.8472 3.1590 -1.4275
H -1.7638 -2.6642 2.5052
H -0.1029 -2.4024 3.0366
H -0.4423 -3.5362 1.7299
H -1.2877 0.9479 -0.7429
H 0.9680 -0.5122 -1.8632
H -0.5858 -0.6871 -2.2959
H 0.3734 1.9132 0.8021
H 1.6733 1.0362 -0.0040
H -0.1369 2.9230 -1.6251

17
CC#C[C@H](N)CC=O conformer 4, 5.38 kJ/mol
C 3.1302 -0.3315 -0.2516
C 1.7080 -0.2799 0.0731
C 0.5358 -0.2162 0.3540
C -0.8998 -0.1905 0.6760
N -1.4489 -1.5026 1.0292
C -1.7017 0.3745 -0.4891
C -1.4922 1.8441 -0.7199
O -0.9217 2.5797 0.0473
H 3.2848 -0.2512 -1.3258
H 3.6615 0.4872 0.2297
H 3.5702 -1.2681 0.0858
H -1.0465 0.4681 1.5322
H -0.9618 -1.8577 1.8422
H -1.2497 -2.1578 0.2821
H -1.4741 -0.1600 -1.4150
H -2.7675 0.2213 -0.2955
H -1.9267 2.2406 -1.6548

C=C/C=C(\C=O)C(=O)[C@H]1CO1:

| conformer | shape | relative energy (kJ/mol) |
| --- | --- | --- |
| 1 | C1-C2-C3-C4 179°; C3-C4-C5-O6 -27°; C3-C4-C7-O8 -28°; C4-C7-C9-C10 -58° | 0.00 |
| 2 | C1-C2-C3-C4 -179°; C3-C4-C5-O6 -3°; C3-C4-C7-O8 -163°; C4-C7-C9-C10 -151° | 0.42 |
| 3 | C1-C2-C3-C4 180°; C3-C4-C5-O6 172°; C3-C4-C7-O8 -25°; C4-C7-C9-C10 136° | 0.44 |
| 4 | C1-C2-C3-C4 -180°; C3-C4-C5-O6 -148°; C3-C4-C7-O8 38°; C4-C7-C9-C10 -67° | 3.33 |
| 5 | C1-C2-C3-C4 -179°; C3-C4-C5-O6 12°; C3-C4-C7-O8 8°; C4-C7-C9-C10 -148° | 6.78 |

19
C=C/C=C(\C=O)C(=O)[C@H]1CO1 conformer 1, 0.00 kJ/mol
C -2.2138 -2.3697 -1.6689
C -1.8235 -1.1466 -1.2805
C -0.8643 -0.9916 -0.2091
C -0.3562 0.1623 0.2832
C -0.7729 1.5090 -0.1892
O -1.1956 1.7392 -1.3007
C 0.5986 0.0396 1.4243
O 0.5636 -0.8810 2.2150
C 1.7122 1.0351 1.5396
C 2.6508 1.1519 0.4144
O 1.6935 2.1707 0.6767
H -1.8148 -3.2585 -1.1978
H -2.9326 -2.5048 -2.4633
H -2.2066 -0.2605 -1.7626
H -0.5293 -1.9055 0.2719
H -0.7243 2.3079 0.5638
H 2.0709 1.2078 2.5458
H 2.4665 0.5759 -0.4840
H 3.6778 1.4187 0.6214

19
C=C/C=C(\C=O)C(=O)[C@H]1CO1 conformer 2, 0.42 kJ/mol
C -2.4244 -0.4482 2.2548
C -1.6121 -1.1188 1.4235
C -0.6432 -0.4027 0.6241
C 0.2306 -0.9184 -0.2761
C 0.3567 -2.3607 -0.6087
O -0.2749 -3.2511 -0.0805
C 1.1105 -0.0039 -1.0429
O 1.6865 -0.3659 -2.0507
C 1.2697 1.4106 -0.5358
C 1.5435 2.4778 -1.4859
O 0.2245 2.3024 -0.9446
H -2.3720 0.6296 2.3396
H -3.1560 -0.9616 2.8606
H -1.6624 -2.1920 1.3326
H -0.6491 0.6752 0.7537
H 1.0976 -2.5788 -1.3888
H 1.5751 1.5201 0.4992
H 1.6448 2.2194 -2.5303
H 2.0545 3.3671 -1.1439

19
C=C/C=C(\C=O)C(=O)[C@H]1CO1 conformer 3, 0.44 kJ/mol
C -0.1600 3.8075 -0.6522
C -0.6304 2.6522 -0.1611
C 0.0815 1.4109 -0.3765
C -0.2561 0.1709 0.0507
C -1.5026 -0.0971 0.7818
O -1.9013 -1.2110 1.0537
C 0.6856 -0.9467 -0.2940
O 1.4204 -0.8608 -1.2532
C 0.7291 -2.1516 0.6002
C 0.7637 -3.4732 -0.0370
O 1.9349 -2.9018 0.5252
H -0.6816 4.7397 -0.4964
H 0.7592 3.8343 -1.2216
H -1.5518 2.6539 0.4032
H 0.9989 1.4834 -0.9518
H -2.0989 0.7830 1.0634
H 0.2996 -2.0606 1.5868
H 0.7584 -3.5147 -1.1186
H 0.3513 -4.3184 0.4971

19
C=C/C=C(\C=O)C(=O)[C@H]1CO1 conformer 4, 3.33 kJ/mol
C 2.0252 -3.0212 -1.0110
C 1.4196 -1.8345 -1.1524
C 0.9196 -1.1021 -0.0061
C 0.2865 0.0916 -0.0160
C 0.0679 0.8521 -1.2612
O 0.0372 2.0630 -1.3005
C -0.1529 0.6298 1.3123
O 0.5270 0.4887 2.3066
C -1.5361 1.1915 1.4557
C -2.0069 2.4123 0.7910
O -2.4001 1.1196 0.3265
H 2.1602 -3.4642 -0.0334
H 2.3983 -3.5672 -1.8642
H 1.3089 -1.4116 -2.1412
H 1.0884 -1.5599 0.9631
H -0.0257 0.2654 -2.1869
H -1.9829 0.9235 2.4061
H -2.7935 2.9732 1.2779
H -1.3405 2.9500 0.1338